# Calculated conformers (isolated molecules, atoms numbered as in the SMILES, hydrogens last, from a machine-learned potential, ±0.4 kJ/mol)

## CC[C@H](C)O[C@@](NC(C)=O)(Nc1nnsc1N)c1cncs1

{"conformer": "1", "shape": "C1-C2-C3-C4 -177°; C2-C3-O5-C6 -133°; C3-O5-C6-N7 174°; O5-C6-N7-C8 164°; C6-N7-C8-C9 -162°; hydrogen bond N11-H···O10 2.21 Å", "relative_energy_kj_per_mol": 0.0}
{"conformer": "2", "shape": "C1-C2-C3-C4 -62°; C2-C3-O5-C6 -123°; C3-O5-C6-N7 -51°; O5-C6-N7-C8 -67°; C6-N7-C8-C9 -179°; hydrogen bond N7-H···N13 2.24 Å", "relative_energy_kj_per_mol": 4.1}
{"conformer": "3", "shape": "C1-C2-C3-C4 -65°; C2-C3-O5-C6 -122°; C3-O5-C6-N7 55°; O5-C6-N7-C8 73°; C6-N7-C8-C9 161°; hydrogen bond N11-H···O10 2.22 Å", "relative_energy_kj_per_mol": 5.0}
{"conformer": "4", "shape": "C1-C2-C3-C4 60°; C2-C3-O5-C6 -96°; C3-O5-C6-N7 54°; O5-C6-N7-C8 -82°; C6-N7-C8-C9 179°; hydrogen bond N7-H···N13 2.18 Å", "relative_energy_kj_per_mol": 6.7}
{"conformer": "5", "shape": "C1-C2-C3-C4 -64°; C2-C3-O5-C6 -129°; C3-O5-C6-N7 60°; O5-C6-N7-C8 65°; C6-N7-C8-C9 167°; hydrogen bond N17-H···O10 2.03 Å", "relative_energy_kj_per_mol": 9.2}

## CC[C@H](C)O[C@H](c1nnsn1)[C@@H](C)c1cc(O)sn1

{"conformer": "1", "shape": "C1-C2-C3-C4 55°; C2-C3-O5-C6 -82°; C3-O5-C6-C7 -83°; O5-C6-C7-N8 -71°; O5-C6-C12-C13 177°", "relative_energy_kj_per_mol": 0.0}
{"conformer": "2", "shape": "C1-C2-C3-C4 -69°; C2-C3-O5-C6 -86°; C3-O5-C6-C7 -72°; O5-C6-C7-N8 163°; O5-C6-C12-C13 -60°", "relative_energy_kj_per_mol": 4.1}
{"conformer": "3", "shape": "C1-C2-C3-C4 -177°; C2-C3-O5-C6 -172°; C3-O5-C6-C7 -93°; O5-C6-C7-N8 155°; O5-C6-C12-C13 -60°", "relative_energy_kj_per_mol": 4.3}
{"conformer": "4", "shape": "C1-C2-C3-C4 -177°; C2-C3-O5-C6 -172°; C3-O5-C6-C7 -92°; O5-C6-C7-N8 153°; O5-C6-C12-C13 -60°", "relative_energy_kj_per_mol": 6.2}

## CC[C@H](C)O[C@@H](c1nnsn1)[C@H](C)c1cc(O)sn1

{"conformer": "1", "shape": "C1-C2-C3-C4 -175°; C2-C3-O5-C6 -150°; C3-O5-C6-C7 85°; O5-C6-C7-N8 71°; O5-C6-C12-C13 -177°", "relative_energy_kj_per_mol": 0.0}
{"conformer": "2", "shape": "C1-C2-C3-C4 -176°; C2-C3-O5-C6 -150°; C3-O5-C6-C7 85°; O5-C6-C7-N8 71°; O5-C6-C12-C13 -177°", "relative_energy_kj_per_mol": 1.7}
{"conformer": "3", "shape": "C1-C2-C3-C4 60°; C2-C3-O5-C6 -158°; C3-O5-C6-C7 86°; O5-C6-C7-N8 -101°; O5-C6-C12-C13 -180°", "relative_energy_kj_per_mol": 7.1}
{"conformer": "4", "shape": "C1-C2-C3-C4 -65°; C2-C3-O5-C6 -75°; C3-O5-C6-C7 114°; O5-C6-C7-N8 68°; O5-C6-C12-C13 180°", "relative_energy_kj_per_mol": 7.9}
{"conformer": "5", "shape": "C1-C2-C3-C4 -62°; C2-C3-O5-C6 -90°; C3-O5-C6-C7 87°; O5-C6-C7-N8 61°; O5-C6-C12-C13 -179°", "relative_energy_kj_per_mol": 10.3}

## CC[C@H](C)O[C@@H](c1nnsn1)[C@@H](C)c1cc(O)sn1

{"conformer": "1", "shape": "C1-C2-C3-C4 61°; C2-C3-O5-C6 -68°; C3-O5-C6-C7 101°; O5-C6-C7-N8 -111°; O5-C6-C12-C13 62°", "relative_energy_kj_per_mol": 0.0}
{"conformer": "2", "shape": "C1-C2-C3-C4 -64°; C2-C3-O5-C6 -71°; C3-O5-C6-C7 110°; O5-C6-C7-N8 66°; O5-C6-C12-C13 63°", "relative_energy_kj_per_mol": 0.2}
{"conformer": "3", "shape": "C1-C2-C3-C4 61°; C2-C3-O5-C6 -160°; C3-O5-C6-C7 74°; O5-C6-C7-N8 -109°; O5-C6-C12-C13 60°", "relative_energy_kj_per_mol": 2.3}
{"conformer": "4", "shape": "C1-C2-C3-C4 60°; C2-C3-O5-C6 -162°; C3-O5-C6-C7 66°; O5-C6-C7-N8 -140°; O5-C6-C12-C13 61°", "relative_energy_kj_per_mol": 2.3}
{"conformer": "5", "shape": "C1-C2-C3-C4 -62°; C2-C3-O5-C6 -67°; C3-O5-C6-C7 98°; O5-C6-C7-N8 -163°; O5-C6-C12-C13 -57°", "relative_energy_kj_per_mol": 4.7}

## CC[C@H](C)Oc1cc(C(F)(F)F)c(CO)cc1NN

{"conformer": "1", "shape": "C1-C2-C3-C4 -175°; C2-C3-O5-C6 -161°; C3-O5-C6-C7 4°; C7-C8-C9-F10 -127°; C8-C13-C14-O15 152°", "relative_energy_kj_per_mol": 0.0}
{"conformer": "2", "shape": "C1-C2-C3-C4 -63°; C2-C3-O5-C6 -161°; C3-O5-C6-C7 3°; C7-C8-C9-F10 -8°; C8-C13-C14-O15 -93°", "relative_energy_kj_per_mol": 0.2}
{"conformer": "3", "shape": "C1-C2-C3-C4 -177°; C2-C3-O5-C6 -165°; C3-O5-C6-C7 -100°; C7-C8-C9-F10 -9°; C8-C13-C14-O15 -90°", "relative_energy_kj_per_mol": 5.2}
{"conformer": "4", "shape": "C1-C2-C3-C4 57°; C2-C3-O5-C6 -77°; C3-O5-C6-C7 99°; C7-C8-C9-F10 -129°; C8-C13-C14-O15 159°", "relative_energy_kj_per_mol": 7.4}
{"conformer": "5", "shape": "C1-C2-C3-C4 -178°; C2-C3-O5-C6 -117°; C3-O5-C6-C7 -9°; C7-C8-C9-F10 -129°; C8-C13-C14-O15 167°", "relative_energy_kj_per_mol": 9.7}

## CC[C@H](C)[P@](CC#N)[C@@]12C[C@@H]1CO[C@@H](Br)[C@H]2C(N)=O

{"conformer": "1", "shape": "C1-C2-C3-C4 -59°; C2-C3-P5-C6 -60°; C3-P5-C6-C7 -42°; C3-P5-C9-C10 -164°; C14-C16-C17-N18 -111°; hydrogen bond N18-H···N8 2.28 Å", "relative_energy_kj_per_mol": 0.0}
{"conformer": "2", "shape": "C1-C2-C3-C4 -63°; C2-C3-P5-C6 -63°; C3-P5-C6-C7 -34°; C3-P5-C9-C10 12°; C14-C16-C17-N18 -97°", "relative_energy_kj_per_mol": 8.7}
{"conformer": "3", "shape": "C1-C2-C3-C4 54°; C2-C3-P5-C6 -83°; C3-P5-C6-C7 174°; C3-P5-C9-C10 53°; C14-C16-C17-N18 50°; hydrogen bond N18-H···O13 2.10 Å", "relative_energy_kj_per_mol": 23.0}
{"conformer": "4", "shape": "C1-C2-C3-C4 -66°; C2-C3-P5-C6 49°; C3-P5-C6-C7 82°; C3-P5-C9-C10 86°; C14-C16-C17-N18 49°; hydrogen bond N18-H···O13 2.05 Å", "relative_energy_kj_per_mol": 27.3}
{"conformer": "5", "shape": "C1-C2-C3-C4 -169°; C2-C3-P5-C6 -162°; C3-P5-C6-C7 70°; C3-P5-C9-C10 76°; C14-C16-C17-N18 -110°", "relative_energy_kj_per_mol": 30.7}